Molecules in contact (computed, gas phase, best geometry found, against the relaxed molecules far apart, machine-learned potential, ±0.1 kcal/mol)

pair: binding energy (kcal/mol) | closest contact
C=C(Cl)[C@@H]1CO1 with CNC(C)=O: 6.0 | H···O 2.51 Å
CC with Oc1ccccc1: 2.5 | H···C 2.91 Å
CS/C=N/N with Fc1ccccc1: 4.5 | H···F 2.79 Å
O=CC[C@@H](O)Cl with C=O: 5.8 | H···O 1.83 Å
FCCCCl with Oc1ccccc1: 6.7 | F···H 1.94 Å
OC[C@@H]1C[N@@]1Cl with C1CCOC1: 5.0 | H···O 2.19 Å
C=CNC(N)=S with CC: 3.0 | H···H 2.70 Å
N/C=C/CO with F: 10.7 | O···H 1.65 Å

23
C=C(Cl)[C@@H]1CO1 and CNC(C)=O, binding energy 6.0 kcal/mol
C -1.0023 2.5786 2.5716
C -1.3726 1.3107 2.4369
Cl -2.6445 0.6255 3.3961
C -0.7736 0.3389 1.4932
C 0.5717 -0.1919 1.7212
O 0.3300 0.8240 0.7360
H -0.2089 2.9535 1.9424
H -1.4744 3.2302 3.2893
H -1.4650 -0.2866 0.9401
H 1.1207 0.1505 2.5887
H 0.8119 -1.1642 1.3131
C 2.1713 -1.7258 -1.6362
N 1.1007 -0.9106 -2.1665
C -0.1451 -0.9676 -1.6355
C -1.1226 0.0543 -2.1552
O -0.4515 -1.7946 -0.7893
H 1.8002 -2.7336 -1.4760
H 2.9877 -1.7528 -2.3523
H 2.5417 -1.3399 -0.6856
H 1.3309 -0.1238 -2.7439
H -1.1455 0.8867 -1.4529
H -2.1106 -0.3941 -2.1968
H -0.8501 0.4327 -3.1383

21
CC and Oc1ccccc1, binding energy 2.5 kcal/mol
C -0.7064 2.3662 0.3344
C -0.8365 1.8169 -1.0790
H -1.4334 1.9041 1.0024
H 0.2831 2.1696 0.7447
H -0.8728 3.4426 0.3578
H -0.1116 2.2792 -1.7481
H -1.8296 2.0061 -1.4854
H -0.6653 0.7415 -1.0989
O 0.7668 -0.1863 2.4437
C 0.6123 -0.7904 1.2306
C -0.5413 -1.4844 0.8835
C -0.6365 -2.0766 -0.3718
C 0.4105 -1.9772 -1.2794
C 1.5601 -1.2787 -0.9204
C 1.6661 -0.6842 0.3290
H -0.0339 -0.3086 2.9579
H -1.3594 -1.5614 1.5889
H -1.5360 -2.6135 -0.6376
H 0.3317 -2.4355 -2.2541
H 2.3810 -1.1924 -1.6182
H 2.5510 -0.1371 0.6201

23
CS/C=N/N and Fc1ccccc1, binding energy 4.5 kcal/mol
C -2.3065 0.5922 2.6119
S -3.0720 0.1869 1.0373
C -1.9351 0.9363 -0.0485
N -0.9260 1.5983 0.3543
N -0.1089 2.1233 -0.6531
H -2.9210 0.1257 3.3775
H -1.2939 0.1990 2.6457
H -2.2829 1.6686 2.7516
H -2.1552 0.7669 -1.1037
H 0.7981 2.2851 -0.2430
H 0.0038 1.4649 -1.4186
F 1.1097 -0.9930 1.8946
C 1.2325 -0.9998 0.5573
C 2.3823 -0.4769 -0.0072
C 2.4976 -0.4775 -1.3939
C 1.4745 -0.9911 -2.1844
C 0.3312 -1.5139 -1.5850
C 0.2020 -1.5245 -0.2006
H 3.1600 -0.0832 0.6301
H 3.3888 -0.0757 -1.8544
H 1.5693 -0.9907 -3.2604
H -0.4649 -1.9159 -2.1955
H -0.6833 -1.9050 0.2879